Distorted molecules: calculated positions (Å) and forces (eV/Å, ±0.009); atoms in the order of the SMILES, hydrogens last

## Clc1ccc([C@H](Br)CCc2ccco2)cc1

Energy above the relaxed shape: 5.74 eV

28
positions, forces
Cl 0.41 -0.47 -5.25 -0.36 0.35 1.95
C -0.01 0.03 -3.49 -0.60 -3.06 -5.06
C -0.65 -0.92 -2.71 1.07 -5.62 -2.77
C -0.95 -0.70 -1.45 -0.23 5.15 2.91
C -0.71 0.77 -1.03 -4.58 -9.08 7.49
C -1.13 1.17 0.60 0.09 -1.11 -5.66
Br -2.73 2.44 0.25 1.28 -0.84 0.80
C 0.12 1.78 1.17 -2.77 -3.96 2.79
C 1.24 0.76 1.28 -2.84 -2.15 -3.51
C 0.91 -0.58 1.87 -0.16 1.27 -1.01
C 0.97 -1.84 1.40 -0.01 -0.28 1.90
C 0.49 -2.79 2.48 1.54 1.41 -5.17
C 0.04 -1.91 3.28 -2.71 3.77 9.67
O 0.36 -0.46 3.10 -1.01 -4.71 -0.36
C -0.20 1.45 -1.92 1.17 11.85 0.97
C 0.00 1.31 -3.21 2.68 -0.06 -3.32
H -0.68 -2.06 -3.15 -0.12 2.96 1.01
H -1.43 -1.29 -0.71 -0.28 -1.11 0.17
H -1.53 0.21 1.01 0.28 1.14 0.09
H 0.32 2.59 0.63 1.34 3.38 -2.07
H -0.26 2.03 2.12 0.48 0.90 1.37
H 1.94 1.13 1.85 3.88 2.20 2.81
H 1.63 0.59 0.28 0.26 -0.01 -0.03
H 1.45 -2.07 0.52 0.75 -0.66 -1.87
H 0.37 -3.83 2.36 -0.08 -0.68 0.36
H -0.38 -2.03 4.42 0.89 0.28 -3.21
H -0.18 2.59 -1.65 0.36 -1.66 -0.08
H 0.49 2.03 -3.83 -0.32 0.33 -0.20

## CO/C(C)=N/Cc1ccc(N)cc1

Energy above the relaxed shape: 0.36 eV

27
positions, forces
C 0.01 3.23 2.41 0.04 1.58 0.33
O 1.15 2.77 1.74 0.68 -1.34 -0.16
C 1.17 1.39 1.52 -0.76 2.34 0.16
C 2.38 0.97 0.78 1.06 0.40 1.31
N 0.16 0.74 1.89 -0.06 -1.70 -0.25
C 0.20 -0.71 1.55 -1.33 -0.04 0.29
C -0.29 -1.00 0.13 0.13 -0.06 0.40
C 0.34 -1.95 -0.68 0.88 0.74 2.48
C -0.10 -2.21 -1.93 0.71 -1.89 -1.87
C -1.21 -1.59 -2.45 -1.53 2.16 0.16
N -1.63 -1.80 -3.77 -0.04 0.12 0.07
C -1.86 -0.56 -1.68 1.29 -1.98 -0.39
C -1.39 -0.33 -0.40 -0.69 1.09 0.42
H -0.88 3.08 1.80 -0.06 0.03 0.04
H 0.20 4.33 2.58 -0.27 -1.05 -0.33
H -0.14 2.77 3.38 0.06 -0.26 0.00
H 2.10 0.40 -0.07 -0.02 -0.31 -0.87
H 3.01 1.85 0.57 -0.36 -0.47 -0.23
H 2.97 0.32 1.46 -0.12 0.10 -0.35
H 1.18 -1.15 1.64 0.45 -0.05 0.21
H -0.47 -1.22 2.30 0.62 0.49 -0.76
H 1.22 -2.44 -0.22 -0.46 0.03 -0.63
H 0.43 -2.96 -2.55 -0.42 0.60 0.46
H -1.42 -2.71 -4.12 0.07 -0.37 -0.20
H -2.59 -1.54 -3.95 0.11 -0.05 0.07
H -2.71 -0.05 -2.07 -0.32 0.28 -0.17
H -1.90 0.44 0.20 0.33 -0.41 -0.18

## C=C[C@H](C#CC)[S@@](C)=O

Energy above the relaxed shape: 2.62 eV

19
positions, forces
C 2.24 -0.44 -1.61 3.53 -9.20 -3.90
C 1.64 0.39 -0.99 0.39 14.99 0.67
C 0.65 0.73 -0.06 -2.28 -1.68 2.12
C 0.10 -0.56 0.32 -1.24 -0.30 1.02
C -0.40 -1.62 0.61 0.07 0.03 -0.04
C -0.98 -2.91 0.96 0.01 -0.06 -0.03
S -0.70 1.77 -0.78 0.20 0.29 -0.41
C -1.65 1.93 0.73 0.11 -0.13 0.06
O -0.09 3.10 -1.03 -0.15 -0.13 0.03
H 1.86 -1.41 -1.32 0.48 -1.17 -0.48
H 3.03 -0.40 -2.34 -0.21 0.43 0.17
H 2.12 1.65 -1.38 -1.29 -3.08 1.05
H 0.98 1.30 0.81 0.34 -0.03 -0.26
H -0.73 -3.66 0.21 0.00 -0.01 0.01
H -0.60 -3.26 1.92 0.00 0.01 -0.01
H -2.06 -2.84 1.03 0.00 0.01 0.01
H -1.99 0.95 1.05 0.00 0.01 0.01
H -2.50 2.57 0.49 0.03 0.00 -0.04
H -1.03 2.40 1.48 -0.01 0.01 0.02

## C=C(/C=C/COC)CCl

Energy above the relaxed shape: 0.35 eV

20
positions, forces
C -1.08 0.34 2.91 0.03 -0.02 -0.06
C -1.12 0.67 1.61 0.00 -0.01 0.04
C -0.22 0.05 0.65 -0.01 0.00 0.01
C -0.18 0.32 -0.66 0.03 0.07 0.09
C 0.74 -0.34 -1.63 3.01 2.53 4.09
O 1.53 -1.31 -0.98 0.13 -0.06 0.13
C 2.41 -1.93 -1.88 0.00 0.00 0.00
C -2.14 1.66 1.14 0.00 -0.01 0.00
Cl -1.39 3.23 0.68 0.01 0.02 0.00
H -1.75 0.79 3.63 -0.02 0.02 0.03
H -0.37 -0.39 3.27 -0.01 0.01 0.00
H 0.47 -0.69 1.04 0.00 0.02 -0.01
H -0.83 1.07 -1.09 0.00 -0.01 0.01
H 0.22 -0.75 -2.33 -3.21 -2.61 -4.40
H 1.38 0.42 -2.10 0.07 0.08 0.10
H 3.10 -1.20 -2.33 -0.01 -0.01 0.01
H 2.98 -2.66 -1.32 -0.01 0.01 -0.01
H 1.87 -2.43 -2.69 0.01 -0.01 -0.01
H -2.86 1.89 1.92 0.00 0.00 0.00
H -2.67 1.31 0.25 -0.01 0.00 0.00

## O=C(O)/C=N/O

Energy above the relaxed shape: 0.09 eV

9
positions, forces
O -0.86 -0.85 2.22 -0.04 0.48 -0.68
C -0.83 -0.46 1.08 -0.54 -0.80 -0.30
O -1.94 -0.48 0.26 1.31 0.16 0.93
C 0.46 -0.04 0.42 -1.90 0.32 -0.93
N 0.38 0.34 -0.80 0.24 -0.32 0.96
O 1.61 0.74 -1.28 0.09 -0.18 0.51
H -1.64 -0.19 -0.61 -0.08 0.09 -0.15
H 1.35 -0.03 1.00 0.92 -0.02 0.50
H 1.41 0.95 -2.18 0.00 0.26 -0.84

## O/C(=C\Cl)CC(F)F

Energy above the relaxed shape: 3.25 eV

13
positions, forces
O -0.12 -1.15 -1.20 -1.57 0.86 4.01
C -0.09 0.17 -0.65 4.03 -3.47 -10.78
C 0.42 1.16 -1.38 0.82 -2.23 -1.31
Cl 1.32 0.94 -2.91 -1.08 0.13 1.46
C -0.66 0.12 0.47 -10.60 4.59 11.06
C -0.09 -0.63 1.57 2.69 -1.80 0.89
F 1.14 0.03 1.83 -1.22 -1.06 0.15
F -0.80 -0.59 2.80 1.15 -0.47 -2.92
H 0.32 -1.00 -1.96 2.47 -0.18 -4.72
H 0.40 2.07 -0.96 0.29 3.25 0.81
H -0.70 1.19 0.93 -0.17 -1.34 -0.70
H -1.99 -0.15 0.46 3.87 0.45 -0.28
H 0.19 -1.66 1.07 -0.69 1.29 2.34

## CCCC(O)(O)C(C)C

Energy above the relaxed shape: 0.36 eV

25
positions, forces
C 1.49 0.75 -2.79 1.46 -0.96 -2.21
C 0.52 0.19 -1.83 -1.95 0.76 0.44
C 0.53 0.99 -0.52 0.34 0.20 -0.56
C -0.58 0.62 0.45 1.35 -0.26 0.61
O -1.75 1.00 -0.14 -1.19 -0.01 -0.53
O -0.39 1.38 1.63 -0.02 -2.74 1.46
C -0.57 -0.88 0.88 0.75 1.12 -0.30
C -1.63 -1.18 1.92 -0.22 -0.22 -1.35
C 0.81 -1.27 1.42 -0.14 -1.66 -1.64
H 1.30 1.78 -3.04 -0.13 0.50 -0.08
H 2.50 0.67 -2.41 0.12 0.14 0.09
H 1.52 0.16 -3.78 -0.23 0.78 1.28
H 0.70 -0.86 -1.68 0.05 -0.42 0.27
H -0.51 0.31 -2.25 0.52 -0.33 0.20
H 1.51 0.88 -0.04 -0.21 0.03 0.11
H 0.39 2.08 -0.74 0.07 -0.79 0.02
H -2.44 0.78 0.50 -0.23 0.09 -0.09
H -0.37 2.27 1.42 0.04 2.57 -0.81
H -0.75 -1.41 -0.06 -0.12 -0.15 0.39
H -1.48 -0.62 2.81 0.13 0.50 0.72
H -1.57 -2.23 2.13 -0.25 -0.47 0.28
H -2.62 -0.97 1.50 -0.14 -0.11 0.27
H 1.10 -0.71 2.26 0.26 0.84 1.11
H 1.58 -1.21 0.65 -0.22 0.15 0.25
H 0.79 -2.34 1.70 -0.05 0.44 0.07

## CS(=O)(=O)[C@H]1COC(=O)[C@@H]1c1ccncc1

Energy above the relaxed shape: 5.91 eV

27
positions, forces
C -0.94 1.27 -2.23 0.41 -5.98 9.05
S 0.51 0.16 -2.37 -16.90 -7.31 -7.99
O 1.64 0.76 -2.29 13.58 7.07 1.12
O 0.06 -0.59 -3.66 2.15 1.78 4.23
C 0.30 -0.95 -1.09 0.25 -2.35 2.72
C 1.13 -2.24 -1.29 4.83 1.83 0.29
O 1.48 -2.87 0.03 -0.90 3.86 -0.37
C 1.38 -1.77 1.00 0.18 -4.15 1.91
O 1.66 -2.04 2.19 -1.16 2.00 -4.67
C 0.86 -0.49 0.22 0.90 -1.21 3.93
C 0.01 0.27 1.20 -2.28 -1.31 -1.45
C 0.11 1.61 1.39 10.45 -0.48 -5.61
C -0.56 2.34 2.14 -7.78 5.22 7.35
N -1.75 1.88 2.72 1.32 -0.34 -1.50
C -1.99 0.63 2.37 -3.28 -1.77 3.26
C -1.17 -0.25 1.72 2.17 1.66 -0.99
H -0.74 1.80 -1.16 -0.80 -1.30 -1.99
H -0.91 2.01 -2.80 0.13 5.46 -5.58
H -1.87 0.60 -2.16 1.42 1.35 -0.43
H -0.72 -1.19 -0.85 -0.57 0.00 -0.72
H 0.77 -3.00 -1.87 -1.39 -1.57 -1.43
H 2.19 -1.85 -1.89 -2.70 -1.22 1.83
H 1.84 -0.09 0.23 1.08 1.50 -1.05
H 1.17 2.14 1.01 -2.68 -1.42 0.63
H -0.49 3.35 2.59 1.22 -0.35 -1.34
H -2.89 0.13 2.91 1.19 1.14 -1.20
H -1.38 -1.25 1.57 -0.83 -2.10 -0.02